Vibrations (computed, isolated molecules, harmonic)

C#CN(c1cc(F)ccc1P(C)C)[C@@H]1C[C@@H]2CCC[C@H]2[C@@H]1OC, C19H25FNOP:

Frequencies (harmonic, cm-1): 24, 30, 40, 60, 68, 80, 83, 91, 97, 122, 128, 159, 186, 197, 201, 209, 225, 241, 247, 270, 276, 282, 311, 345, 350, 363, 390, 402, 447, 463, 480, 485, 494, 521, 553, 577, 611, 624, 633, 661, 673, 690, 706, 726, 730, 748, 768, 824, 830, 850, 863, 884, 892, 901, 919, 922, 957, 962, 966, 968, 980, 996, 1017, 1034, 1042, 1078, 1095, 1118, 1132, 1140, 1143, 1162, 1174, 1182, 1190, 1203, 1218, 1234, 1243, 1253, 1276, 1278, 1281, 1296, 1300, 1310, 1312, 1314, 1326, 1327, 1328, 1330, 1361, 1368, 1408, 1418, 1420, 1446, 1466, 1470, 1479, 1483, 1485, 1491, 1499, 1499, 1502, 1514, 1515, 1520, 1623, 1641, 2181, 2948, 2976, 3000, 3009, 3026, 3030, 3038, 3042, 3046, 3063, 3067, 3091, 3102, 3102, 3114, 3115, 3116, 3117, 3126, 3136, 3137, 3199, 3216, 3227, 3470
Zero-point energy: 252.2 kcal/mol
Entropy at 298.15 K (vibrations below 60 cm^-1 counted as 60): 676.5 J/(mol K)
Rotational constants (GHz): 0.359, 0.174, 0.135

C#CN(c1ccc2c(c1)CCCC2)S(=O)(=O)c1n[nH]c(NO)n1, C14H15N5O3S:

Frequencies (harmonic, cm-1): 13, 25, 30, 51, 58, 83, 102, 114, 134, 136, 150, 189, 232, 248, 285, 287, 302, 308, 338, 355, 388, 402, 408, 421, 444, 446, 458, 484, 494, 537, 540, 565, 583, 594, 612, 632, 667, 674, 694, 719, 728, 744, 751, 822, 833, 849, 885, 890, 902, 930, 959, 969, 973, 998, 1013, 1048, 1086, 1088, 1108, 1124, 1146, 1153, 1160, 1187, 1200, 1213, 1228, 1260, 1280, 1283, 1315, 1316, 1336, 1349, 1364, 1375, 1383, 1393, 1396, 1409, 1448, 1463, 1476, 1480, 1486, 1497, 1506, 1537, 1547, 1626, 1626, 1658, 2202, 3016, 3021, 3025, 3031, 3069, 3077, 3086, 3088, 3168, 3202, 3205, 3474, 3529, 3680, 3820
Zero-point energy: 182.5 kcal/mol
Entropy at 298.15 K (vibrations below 60 cm^-1 counted as 60): 623.7 J/(mol K)
Rotational constants (GHz): 0.331, 0.176, 0.145